Computed enthalpies of isomers (isolated molecules, 298.15 K)

C7H14O3S4 (±0.2 kcal/mol)

isomer: enthalpy above the lowest of these (kcal/mol)
C[C@@H](S)[C@@]1(S(C)(=O)=O)SCSC[C@@H]1O: 1.2
C[C@@H](S)[C@@]1(S(C)(=O)=O)SCSC[C@H]1O: 1.2
C[C@@H](S)[C@]1(S(C)(=O)=O)SCSC[C@H]1O: 0.9
C[C@@H](S)[C@]1(S(C)(=O)=O)SCSC[C@@H]1O: 0.0

C14H16O2S (±0.3 kcal/mol)

C=C[C@@H](CC(C)=O)S/C=C/Oc1ccccc1: 0.3
C=C[C@@H](CC(C)=O)S/C=C\Oc1ccccc1: 0.0

C11H14O3S (±0.2 kcal/mol)

CCO[C@@H]1c2ccccc2[C@H]1S(C)(=O)=O: 0.7
CCO[C@@H]1c2ccccc2[C@@H]1S(C)(=O)=O: 0.0

C7H9FO3 (±0.2 kcal/mol)

CC(=O)CC(=O)/C=C\[C@@H](O)F: 0.9
CC(=O)CC(=O)/C=C/[C@@H](O)F: 0.0

C14H18N4O3S2 (±1 kcal/mol)

C[C@@H](c1cccs1)N([C@@H]1N[C@@H]1O)S(=O)(=O)c1ccccc1NN: 56.3
CSc1ccnnc1O[C@@]1(NC(C)=O)C[C@H](CO)CS[C@@H]1C#N: 20.7
O=S(=O)(Nc1ncsn1)[C@@H]1CCCC[C@H](Oc2ccncc2)C1: 10.8
CC(C)N(C(=O)N[C@@H]1SCC[C@@H]1Oc1cscn1)c1ncco1: 0.6
CC(C)(C)[C@@H]1C[C@@H](C#N)N(C(=O)OCC(=O)c2cnsn2)[C@H]1S: 0.0

C11H22FN3O2 (±0.3 kcal/mol)

C[C@@]1(O[C@@H]2CO[C@H](F)C2)C[C@H](NN)CCCN1: 2.0
C[C@@]1(O[C@H]2CO[C@H](F)C2)C[C@@H](NN)CCCN1: 1.6
C[C@@]1(O[C@H]2CO[C@@H](F)C2)C[C@H](NN)CCCN1: 1.3
C[C@@]1(O[C@@H]2CO[C@@H](F)C2)C[C@H](NN)CCCN1: 0.0

C12H18N8 (±0.3 kcal/mol)

c1cc(CN[C@@H]2Cc3n[nH]nc3[C@H]3NCNC[C@@H]32)n[nH]1: 1.5
c1cc(CN[C@@H]2Cc3n[nH]nc3[C@@H]3NCNC[C@H]23)n[nH]1: 1.0
c1cc(CN[C@@H]2Cc3n[nH]nc3[C@@H]3NCNC[C@@H]23)n[nH]1: 0.9
c1cc(CN[C@@H]2Cc3n[nH]nc3[C@H]3NCNC[C@H]32)n[nH]1: 0.0

C4H5ClOS (±0.17 kcal/mol)

O=C[C@@H](Cl)/C=C/S: 0.7
O=C[C@@H](Cl)/C=C\S: 0.0